## Computed vibrations (isolated molecules, harmonic)

### O=C(Nc1ccccc1)OB(O)c1[nH]ncc1/C=N/O, C11H11BN4O4

Harmonic vibrations (cm^-1): 18, 27, 36, 47, 70, 81, 97, 117, 152, 153, 188, 218, 255, 268, 312, 360, 382, 387, 404, 412, 420, 513, 537, 574, 580, 583, 622, 624, 696, 703, 708, 732, 766, 772, 773, 812, 828, 846, 872, 891, 921, 958, 959, 982, 986, 990, 1006, 1017, 1050, 1081, 1115, 1127, 1146, 1175, 1203, 1234, 1246, 1256, 1276, 1284, 1333, 1351, 1361, 1377, 1402, 1437, 1472, 1482, 1520, 1536, 1583, 1599, 1648, 1656, 1687, 1774, 3153, 3170, 3191, 3200, 3214, 3255, 3270, 3634, 3655, 3664, 3844
Zero-point energy: 606 kJ/mol
Entropy at 298.15 K (vibrations below 60 cm^-1 counted as 60): 576.3 J/(mol K)
Rotational constants (GHz): 0.618, 0.154, 0.123

### CC(C)c1ccc([C@@H]2CO2)[nH]1, C9H13NO

Harmonic vibrations (cm^-1): 33, 78, 103, 125, 180, 219, 240, 277, 321, 383, 442, 446, 460, 541, 614, 661, 684, 708, 785, 837, 848, 887, 895, 933, 976, 981, 995, 1037, 1055, 1100, 1103, 1143, 1151, 1170, 1174, 1220, 1253, 1264, 1299, 1348, 1359, 1400, 1404, 1422, 1448, 1477, 1494, 1499, 1509, 1515, 1524, 1570, 1640, 3004, 3032, 3038, 3109, 3110, 3110, 3115, 3123, 3157, 3208, 3244, 3260, 3653
Zero-point energy: 541 kJ/mol
Entropy at 298.15 K (vibrations below 60 cm^-1 counted as 60): 429.1 J/(mol K)
Rotational constants (GHz): 2.401, 0.637, 0.540

### CC(=O)Nc1cccc(C(F)(F)F)n1, C8H7F3N2O

Harmonic vibrations (cm^-1): 28, 35, 51, 83, 117, 130, 204, 240, 292, 333, 350, 360, 445, 460, 535, 552, 577, 594, 644, 653, 698, 707, 763, 784, 835, 892, 933, 996, 1011, 1021, 1026, 1059, 1104, 1146, 1178, 1203, 1221, 1249, 1287, 1335, 1379, 1405, 1439, 1480, 1497, 1508, 1566, 1635, 1651, 1768, 3057, 3133, 3169, 3204, 3238, 3260, 3623
Zero-point energy: 390 kJ/mol
Entropy at 298.15 K (vibrations below 60 cm^-1 counted as 60): 471.9 J/(mol K)
Rotational constants (GHz): 1.537, 0.349, 0.300

### COCOC(=O)Cc1cccs1, C8H10O3S

Harmonic vibrations (cm^-1): 14, 30, 44, 74, 108, 127, 203, 234, 267, 286, 375, 446, 492, 519, 576, 585, 672, 699, 708, 760, 802, 846, 860, 872, 920, 952, 965, 1012, 1062, 1096, 1126, 1135, 1186, 1201, 1213, 1244, 1273, 1293, 1335, 1344, 1396, 1441, 1475, 1476, 1480, 1500, 1511, 1519, 1576, 1813, 3014, 3056, 3078, 3091, 3141, 3156, 3164, 3210, 3226, 3256
Zero-point energy: 452 kJ/mol
Entropy at 298.15 K (vibrations below 60 cm^-1 counted as 60): 462.7 J/(mol K)
Rotational constants (GHz): 1.239, 0.601, 0.512

### NNc1nc(NC(=O)[C@@H]2S[C@@H]2Br)nc2nnccc12, C9H8BrN7OS

Harmonic vibrations (cm^-1): 17, 26, 66, 76, 81, 95, 134, 146, 160, 184, 195, 214, 229, 263, 294, 340, 356, 394, 404, 466, 491, 522, 569, 573, 584, 608, 657, 672, 685, 715, 722, 760, 778, 812, 824, 828, 852, 884, 942, 976, 986, 988, 1044, 1065, 1094, 1112, 1132, 1159, 1198, 1235, 1248, 1261, 1283, 1343, 1363, 1372, 1386, 1420, 1459, 1511, 1526, 1561, 1611, 1620, 1660, 1709, 1775, 3175, 3185, 3204, 3216, 3471, 3547, 3606, 3670
Zero-point energy: 489 kJ/mol
Entropy at 298.15 K (vibrations below 60 cm^-1 counted as 60): 562.2 J/(mol K)
Rotational constants (GHz): 0.440, 0.187, 0.161

### C[S@@](=O)c1ncccc1Oc1ccccc1, C12H11NO2S

Harmonic vibrations (cm^-1): 20, 37, 54, 67, 111, 147, 202, 219, 232, 260, 308, 354, 383, 416, 418, 448, 478, 494, 561, 582, 621, 632, 685, 704, 713, 763, 777, 802, 838, 844, 884, 926, 949, 952, 969, 983, 996, 1003, 1020, 1044, 1072, 1087, 1095, 1110, 1142, 1171, 1184, 1224, 1246, 1287, 1302, 1319, 1336, 1351, 1445, 1448, 1458, 1484, 1490, 1528, 1614, 1616, 1642, 1648, 3056, 3163, 3175, 3186, 3186, 3193, 3198, 3201, 3208, 3214, 3214
Zero-point energy: 539 kJ/mol
Entropy at 298.15 K (vibrations below 60 cm^-1 counted as 60): 498.7 J/(mol K)
Rotational constants (GHz): 0.855, 0.340, 0.277